Reaction energies, computed (isolated molecules, 298.15 K, ±3 kJ/mol)

{"reaction": "CS(=O)(=O)OCc1ccc(N)cc1 + ammonia (N) ⇌ NCc1ccc(N)cc1 + CS(=O)(=O)O", "delta_h_kj_per_mol": 15.1, "gibbs_energy_of_reaction_kj_per_mol": 4.4}
{"reaction": "CS(=O)(=O)OCc1ccc(N)cc1 + chlorine (ClCl) ⇌ Nc1ccc(COS(=O)(=O)CCl)cc1 + hydrogen chloride (Cl)", "delta_h_kj_per_mol": -93.4, "gibbs_energy_of_reaction_kj_per_mol": -89.6}
{"reaction": "CS(=O)(=O)OCc1ccc(N)cc1 + chlorine (ClCl) ⇌ CS(=O)(=O)OCc1ccc(N)c(Cl)c1 + hydrogen chloride (Cl)", "delta_h_kj_per_mol": -119.0, "gibbs_energy_of_reaction_kj_per_mol": -119.1}
{"reaction": "CS(=O)(=O)OCc1ccc(N)cc1 + nitric acid (O[N+](=O)[O-]) ⇌ CS(=O)(=O)OCc1ccc(N)c([N+](=O)[O-])c1 + water (O)", "delta_h_kj_per_mol": -126.5, "gibbs_energy_of_reaction_kj_per_mol": -123.5}
{"reaction": "CS(=O)(=O)OCc1ccc(N)cc1 + chlorine (ClCl) ⇌ CS(=O)(=O)OCc1ccc(N)cc1Cl + hydrogen chloride (Cl)", "delta_h_kj_per_mol": -115.7, "gibbs_energy_of_reaction_kj_per_mol": -113.2}
{"reaction": "CS(=O)(=O)OCc1ccc(N)cc1 + nitric acid (O[N+](=O)[O-]) ⇌ CS(=O)(=O)OCc1ccc(N)cc1[N+](=O)[O-] + water (O)", "delta_h_kj_per_mol": -111.4, "gibbs_energy_of_reaction_kj_per_mol": -103.7}
{"reaction": "CS(=O)(=O)OCc1ccc(N)cc1 + chlorine (ClCl) ⇌ CS(=O)(=O)OC(Cl)c1ccc(N)cc1 + hydrogen chloride (Cl)", "delta_h_kj_per_mol": -115.1, "gibbs_energy_of_reaction_kj_per_mol": -112.2}
{"reaction": "CS(=O)(=O)OCc1ccc(N)cc1 + water (O) ⇌ CS(=O)(=O)O + Nc1ccc(CO)cc1", "delta_h_kj_per_mol": 26.9, "gibbs_energy_of_reaction_kj_per_mol": 16.0}
{"reaction": "CS(=O)(=O)OCc1ccccc1 + ammonia (N) ⇌ aminomethylbenzene (NCc1ccccc1) + CS(=O)(=O)O", "delta_h_kj_per_mol": 10.3, "gibbs_energy_of_reaction_kj_per_mol": 0.2}
{"reaction": "CS(=O)(=O)OCc1ccccc1 + nitric acid (O[N+](=O)[O-]) ⇌ CS(=O)(=O)OCc1ccc([N+](=O)[O-])cc1 + water (O)", "delta_h_kj_per_mol": -118.2, "gibbs_energy_of_reaction_kj_per_mol": -113.8}
{"reaction": "CS(=O)(=O)OCc1ccccc1 + chlorine (ClCl) ⇌ CS(=O)(=O)OC(Cl)c1ccccc1 + hydrogen chloride (Cl)", "delta_h_kj_per_mol": -113.6, "gibbs_energy_of_reaction_kj_per_mol": -110.9}
{"reaction": "CS(=O)(=O)OCc1ccccc1 + chlorine (ClCl) ⇌ CS(=O)(=O)OCc1ccc(Cl)cc1 + hydrogen chloride (Cl)", "delta_h_kj_per_mol": -121.2, "gibbs_energy_of_reaction_kj_per_mol": -118.6}
{"reaction": "CS(=O)(=O)OCc1ccccc1 + methane (C) ⇌ methyl methanesulfonate (COS(C)(=O)=O) + toluene (Cc1ccccc1)", "delta_h_kj_per_mol": 23.0, "gibbs_energy_of_reaction_kj_per_mol": 6.6}
{"reaction": "CS(=O)(=O)OCc1ccccc1 + water (O) ⇌ CS(=O)(=O)O + benzyl alcohol (OCc1ccccc1)", "delta_h_kj_per_mol": 23.5, "gibbs_energy_of_reaction_kj_per_mol": 13.2}
{"reaction": "CS(=O)(=O)OCc1ccccc1 + chlorine (ClCl) ⇌ O=S(=O)(CCl)OCc1ccccc1 + hydrogen chloride (Cl)", "delta_h_kj_per_mol": -92.6, "gibbs_energy_of_reaction_kj_per_mol": -89.0}
{"reaction": "CS(=O)(=O)OCc1ccccc1 + chlorine (ClCl) ⇌ CS(=O)(=O)OCc1cccc(Cl)c1 + hydrogen chloride (Cl)", "delta_h_kj_per_mol": -115.2, "gibbs_energy_of_reaction_kj_per_mol": -115.8}
{"reaction": "CS(=O)(=O)OCc1ccncc1 + chlorine (ClCl) ⇌ O=S(=O)(CCl)OCc1ccncc1 + hydrogen chloride (Cl)", "delta_h_kj_per_mol": -95.7, "gibbs_energy_of_reaction_kj_per_mol": -90.1}
{"reaction": "CS(=O)(=O)OCc1ccncc1 + chlorine (ClCl) ⇌ CS(=O)(=O)OCc1ccncc1Cl + hydrogen chloride (Cl)", "delta_h_kj_per_mol": -120.1, "gibbs_energy_of_reaction_kj_per_mol": -117.6}
{"reaction": "CS(=O)(=O)OCc1ccncc1 + water (O) ⇌ CS(=O)(=O)O + OCc1ccncc1", "delta_h_kj_per_mol": 13.5, "gibbs_energy_of_reaction_kj_per_mol": 5.4}
{"reaction": "CS(=O)(=O)OCc1ccncc1 + nitric acid (O[N+](=O)[O-]) ⇌ CS(=O)(=O)OCc1ccncc1[N+](=O)[O-] + water (O)", "delta_h_kj_per_mol": -113.6, "gibbs_energy_of_reaction_kj_per_mol": -104.0}
{"reaction": "CS(=O)(=O)OCc1ccncc1 + nitric acid (O[N+](=O)[O-]) ⇌ CS(=O)(=O)OCc1ccnc([N+](=O)[O-])c1 + water (O)", "delta_h_kj_per_mol": -117.8, "gibbs_energy_of_reaction_kj_per_mol": -112.8}
{"reaction": "CS(=O)(=O)OCc1ccncc1 + ammonia (N) ⇌ NCc1ccncc1 + CS(=O)(=O)O", "delta_h_kj_per_mol": -1.6, "gibbs_energy_of_reaction_kj_per_mol": -9.2}
{"reaction": "CS(=O)(=O)OCc1ccncc1 + methane (C) ⇌ methyl methanesulfonate (COS(C)(=O)=O) + Cc1ccncc1", "delta_h_kj_per_mol": 10.4, "gibbs_energy_of_reaction_kj_per_mol": -3.8}
{"reaction": "CS(=O)(=O)OCc1ccncc1 + chlorine (ClCl) ⇌ CS(=O)(=O)OC(Cl)c1ccncc1 + hydrogen chloride (Cl)", "delta_h_kj_per_mol": -122.8, "gibbs_energy_of_reaction_kj_per_mol": -118.7}
{"reaction": "Cc1ccc(COS(C)(=O)=O)cc1 + chlorine (ClCl) ⇌ Cc1ccc(COS(C)(=O)=O)cc1Cl + hydrogen chloride (Cl)", "delta_h_kj_per_mol": -118.6, "gibbs_energy_of_reaction_kj_per_mol": -116.7}
{"reaction": "Cc1ccc(COS(C)(=O)=O)cc1 + ammonia (N) ⇌ Cc1ccc(CN)cc1 + CS(=O)(=O)O", "delta_h_kj_per_mol": 11.6, "gibbs_energy_of_reaction_kj_per_mol": 1.1}
{"reaction": "Cc1ccc(COS(C)(=O)=O)cc1 + chlorine (ClCl) ⇌ CS(=O)(=O)OCc1ccc(CCl)cc1 + hydrogen chloride (Cl)", "delta_h_kj_per_mol": -112.3, "gibbs_energy_of_reaction_kj_per_mol": -107.4}
{"reaction": "Cc1ccc(COS(C)(=O)=O)cc1 + nitric acid (O[N+](=O)[O-]) ⇌ Cc1ccc(COS(C)(=O)=O)c([N+](=O)[O-])c1 + water (O)", "delta_h_kj_per_mol": -111.3, "gibbs_energy_of_reaction_kj_per_mol": -104.2}
{"reaction": "Cc1ccc(COS(C)(=O)=O)cc1 + chlorine (ClCl) ⇌ Cc1ccc(C(Cl)OS(C)(=O)=O)cc1 + hydrogen chloride (Cl)", "delta_h_kj_per_mol": -114.3, "gibbs_energy_of_reaction_kj_per_mol": -111.6}
{"reaction": "Cc1ccc(COS(C)(=O)=O)cc1 + chlorine (ClCl) ⇌ Cc1ccc(COS(C)(=O)=O)c(Cl)c1 + hydrogen chloride (Cl)", "delta_h_kj_per_mol": -115.8, "gibbs_energy_of_reaction_kj_per_mol": -113.3}
{"reaction": "Cc1ccc(COS(C)(=O)=O)cc1 + nitric acid (O[N+](=O)[O-]) ⇌ Cc1ccc(COS(C)(=O)=O)cc1[N+](=O)[O-] + water (O)", "delta_h_kj_per_mol": -110.9, "gibbs_energy_of_reaction_kj_per_mol": -102.8}
{"reaction": "Cc1ccc(COS(C)(=O)=O)cc1 + water (O) ⇌ CS(=O)(=O)O + Cc1ccc(CO)cc1", "delta_h_kj_per_mol": 24.4, "gibbs_energy_of_reaction_kj_per_mol": 13.7}
{"reaction": "C#CCCO[N+](=O)[O-] + hydrogen ([H][H]) ⇌ C=CCCO[N+](=O)[O-]", "delta_h_kj_per_mol": -170.3, "gibbs_energy_of_reaction_kj_per_mol": -133.9}
{"reaction": "C#CCCO[N+](=O)[O-] + chlorine (ClCl) ⇌ C#CCC(Cl)O[N+](=O)[O-] + hydrogen chloride (Cl)", "delta_h_kj_per_mol": -120.1, "gibbs_energy_of_reaction_kj_per_mol": -117.9}
{"reaction": "C#CCCO[N+](=O)[O-] + methane (C) ⇌ propyne (C#CC) + ethyl nitrate (CCO[N+](=O)[O-])", "delta_h_kj_per_mol": 1.9, "gibbs_energy_of_reaction_kj_per_mol": -3.2}
{"reaction": "C#CCCO[N+](=O)[O-] + chlorine (ClCl) ⇌ C#CC(Cl)CO[N+](=O)[O-] + hydrogen chloride (Cl)", "delta_h_kj_per_mol": -103.8, "gibbs_energy_of_reaction_kj_per_mol": -100.8}
{"reaction": "C#CCCO[N+](=O)[O-] + methane (C) ⇌ acetylene (C#C) + CCCO[N+](=O)[O-]", "delta_h_kj_per_mol": 23.5, "gibbs_energy_of_reaction_kj_per_mol": 23.4}
{"reaction": "C#CCCO[N+](=O)[O-] + water (O) ⇌ (2-hydroxyethyl)acetylene (C#CCCO) + nitric acid (O[N+](=O)[O-])", "delta_h_kj_per_mol": 17.7, "gibbs_energy_of_reaction_kj_per_mol": 12.8}
{"reaction": "C#CCO[N+](=O)[O-] + methane (C) ⇌ propyne (C#CC) + methyl nitrate (CO[N+](=O)[O-])", "delta_h_kj_per_mol": -3.0, "gibbs_energy_of_reaction_kj_per_mol": -7.6}
{"reaction": "C#CCO[N+](=O)[O-] + water (O) ⇌ hydroxymethylacetylene (C#CCO) + nitric acid (O[N+](=O)[O-])", "delta_h_kj_per_mol": 17.0, "gibbs_energy_of_reaction_kj_per_mol": 11.1}
{"reaction": "C#CCO[N+](=O)[O-] + chlorine (ClCl) ⇌ C#CC(Cl)O[N+](=O)[O-] + hydrogen chloride (Cl)", "delta_h_kj_per_mol": -105.1, "gibbs_energy_of_reaction_kj_per_mol": -103.2}
{"reaction": "C#CCO[N+](=O)[O-] + methane (C) ⇌ acetylene (C#C) + ethyl nitrate (CCO[N+](=O)[O-])", "delta_h_kj_per_mol": 5.6, "gibbs_energy_of_reaction_kj_per_mol": 5.7}
{"reaction": "C#CCO[N+](=O)[O-] + hydrogen ([H][H]) ⇌ C=CCO[N+](=O)[O-]", "delta_h_kj_per_mol": -182.8, "gibbs_energy_of_reaction_kj_per_mol": -145.6}